Tautomeric equilibria (calculated, gas phase, 298.15 K, ±0.011 to 0.02 eV)

tautomer A	tautomer B	ΔH (A to B) (eV)	ΔG (A to B) (eV)	B at equilibrium (%)
CC(=O)ONCc1ccncc1	C=C(O)ONCc1ccncc1	1.120	1.151	<1
CCCNOC(C)=O	C=C(O)ONCCC	1.107	1.136	<1
COCCNOC(C)=O	C=C(O)ONCCOC	1.023	1.046	<1
O=[N+]([O-])CO	[O-][N+](O)=CO	0.413	0.413	<1
CC(=O)CCOB(O)O	C=C(O)CCOB(O)O	0.549	0.525	<1
CC(=O)CCOB(O)O	CC(O)=CCOB(O)O	0.342	0.358	<1
CC(=O)COB(O)O	C=C(O)COB(O)O	0.491	0.507	<1
CC(=O)COB(O)O	CC(O)=COB(O)O	0.298	0.310	<1
CC(=O)NCOB(O)O	CC(O)=NCOB(O)O	0.669	0.657	<1
CC(=O)NCOB(O)O	C=C(O)NCOB(O)O	1.089	1.090	<1
COC(=O)COB(O)O	COC(O)=COB(O)O	1.094	1.105	<1
O=C(O)CCOB(O)O	OB(O)OCC=C(O)O	1.022	1.029	<1
O=[N+]([O-])COB(O)O	[O-][N+](O)=COB(O)O	0.574	0.583	<1
C#CCC(=N)OCC(N)=O	C#CCC(=N)OCC(=N)O	0.464	0.488	<1
C#CCC(=N)OCC(N)=O	C#CCC(=N)OC=C(N)O	1.005	1.019	<1
C#CCC(=N)OC[N+](=O)[O-]	C#CCC(=N)OC=[N+]([O-])O	0.730	0.702	<1